Calculated positions (Å), a relaxed molecule. Atoms in no particular order

atom x y z
H1 -3.134 0.666 0.386
S2 2.396 -1.012 -0.855
C3 2.766 -0.276 -2.356
C4 -2.730 -1.508 -0.149
H5 1.612 2.491 -0.890
C6 -2.585 -0.222 0.693
C7 2.454 1.052 -2.350
H8 0.439 2.013 2.588
C9 1.310 0.508 1.202
H10 -2.787 -0.419 1.747
C11 -1.063 -0.271 0.418
H12 -0.634 -2.184 -0.724
C13 0.324 1.568 1.612
H14 -0.024 2.239 0.840
H15 -1.073 -2.377 0.986
H16 2.606 1.702 -3.199
H17 2.028 0.215 1.957
C18 -0.128 0.139 1.508
H19 -2.926 -1.274 -1.194
H20 3.192 -0.857 -3.157
C21 1.820 0.469 -0.184
H22 -0.274 -0.385 2.446
C23 -1.228 -1.774 0.090
C24 1.913 1.477 -1.105
H25 -0.835 0.280 -0.498
H26 -3.441 -2.259 0.186

Bonds of each atom but hydrogen, with their lengths:
S2: C3 1.712, C21 1.725
C3: S2 1.712, C7 1.364, H20 1.077
C4: C6 1.544, H19 1.089, C23 1.544, H26 1.087
C6: H1 1.088, C4 1.544, H10 1.091, C11 1.547
C7: C3 1.364, H16 1.080, C24 1.422
C9: C13 1.505, H17 1.082, C18 1.516, C21 1.477
C11: C6 1.547, C18 1.493, C23 1.547, H25 1.093
C13: H8 1.079, C9 1.505, H14 1.080, C18 1.502
C18: C9 1.516, C11 1.493, C13 1.502, H22 1.084
C21: S2 1.725, C9 1.477, C24 1.369
C23: C4 1.544, C11 1.547, H12 1.088, H15 1.091
C24: H5 1.079, C7 1.422, C21 1.369

Aromatic bonds: S2:C3, S2:C21, C3:C7, C7:C24, C21:C24

SMILES: c1csc([C@H]2C[C@H]2C2CCC2)c1

Atoms in the order of the SMILES: C7, C3, S2, C21, C9, C13, C18, C11, C6, C4, C23, C24